## Bond strengths of OCCOc1cccc(S)c1, calculated (isolated molecules, 298.15 K, ±2 kJ/mol)

| bond | radicals formed | bond dissociation enthalpy (kJ/mol) |
| --- | --- | --- |
| C-H | OCCOc1cc[c]c(S)c1 + hydrogen atom, [H] | 476.7 |
| C-H | OCCOc1[c]ccc(S)c1 + hydrogen atom, [H] | 474.7 |
| C-H | OCCOc1[c]c(S)ccc1 + hydrogen atom, [H] | 472.8 |
| C-H | OCCOc1c[c]cc(S)c1 + hydrogen atom, [H] | 471.3 |
| O-H | [O]CCOc1cccc(S)c1 + hydrogen atom, [H] | 447.9 |
| C-O | [O]CCO + Sc1c[c]ccc1 | 427.4 |
| C-H | OC[CH]Oc1cccc(S)c1 + hydrogen atom, [H] | 407.2 |
| C-O | hydroxyl radical, [OH] + [CH2]COc1cccc(S)c1 | 401.5 |
| C-H | O[CH]COc1cccc(S)c1 + hydrogen atom, [H] | 400.7 |
| C-S | OCCOc1c[c]ccc1 + sulfanyl radical, [SH] | 366.6 |
| C-C | [CH2]O + [CH2]Oc1cccc(S)c1 | 360.9 |
| S-H | OCCOc1cccc([S])c1 + hydrogen atom, [H] | 335.8 |
| C-O | [CH2]CO + [O]c1cccc(S)c1 | 287.5 |